Bonds broken and formed (computed, gas phase, 298.15 K, bond dissociation enthalpies in kJ/mol, from a machine-learned potential, ±2 kJ/mol):

O=Cc1cccc(O)c1 + bromine (BrBr) → O=CBr + Oc1cccc(Br)c1: ΔH -18 kJ/mol
  broken: C-C in O=Cc1cccc(O)c1 416, Br-Br in bromine (BrBr) 192
  formed: C-Br in O=CBr 283, C-Br in Oc1cccc(Br)c1 343